# Computed proton affinities (gas phase, 298.15 K, from a machine-learned potential, ±2 kJ/mol)

## O=C(O)CC(=O)NCC1CC1

ion formed,atom,proton affinity (kJ/mol)
O=C(O)CC(=[OH+])NCC1CC1,O,915

## CC(=O)Nc1cnc(-c2ccccc2)nc1

ion formed,atom,proton affinity (kJ/mol)
CC(=O)Nc1cnc(-c2ccccc2)[nH+]c1,N,943
CC(=[OH+])Nc1cnc(-c2ccccc2)nc1,O,869

## Cc1ncccc1NO

ion formed,atom,proton affinity (kJ/mol)
Cc1[nH+]cccc1NO,N,957
Cc1ncccc1[NH2+]O,N,850

## COc1coc(CCCc2cnsc2)c1

ion formed,atom,proton affinity (kJ/mol)
COc1coc(CCCc2c[nH+]sc2)c1,N,914

## O=CCC(=O)c1cccc(-c2ccccc2)c1

ion formed,atom,proton affinity (kJ/mol)
O=CCC(=[OH+])c1cccc(-c2ccccc2)c1,O,886

## NC(=O)c1cccc(CO)c1N

ion formed,atom,proton affinity (kJ/mol)
NC(=O)c1cccc(CO)c1[NH3+],N,943

## CNC(=O)N[SiH3]

ion formed,atom,proton affinity (kJ/mol)
CNC(=[OH+])N[SiH3],O,896

## O=Cc1ccc2ccc(F)nc2c1

ion formed,atom,proton affinity (kJ/mol)
O=Cc1ccc2ccc(F)[nH+]c2c1,N,887
[OH+]=Cc1ccc2ccc(F)nc2c1,O,832